Reaction enthalpies from bond strengths, computed (isolated molecules, 298.15 K, bond dissociation enthalpies in kJ/mol, ±2 kJ/mol):

N#CN1CCOC(O)C1 + F (hydrogen fluoride) → OC1CN(F)CCO1 + C#N (hydrogen cyanide); broken N-C in N#CN1CCOC(O)C1 458, F-H in F (hydrogen fluoride) 570; formed N-F in OC1CN(F)CCO1 298, C-H in C#N (hydrogen cyanide) 528; ΔH 1028 - 826 = 202 kJ/mol

NC(=O)C1CNCCO1 + F (hydrogen fluoride) → FC1CNCCO1 + NC=O (formamide); broken C-C in NC(=O)C1CNCCO1 366, F-H in F (hydrogen fluoride) 570; formed C-F in FC1CNCCO1 488, C-H in NC=O (formamide) 393; ΔH 936 - 881 = 55 kJ/mol

NC(=O)N1CCOCC1 + CCl (chloromethane) → C (methane) + NC(=O)N1CCOCC1Cl; broken H-C in NC(=O)N1CCOCC1 388, C-Cl in CCl (chloromethane) 350; formed H-C in C (methane) 438, C-Cl in NC(=O)N1CCOCC1Cl 338; ΔH 738 - 776 = -38 kJ/mol

NC1CN(F)CCO1 + ClCl (chlorine) → NC1(Cl)CN(F)CCO1 + Cl (hydrogen chloride); broken C-H in NC1CN(F)CCO1 399, Cl-Cl in ClCl (chlorine) 242; formed C-Cl in NC1(Cl)CN(F)CCO1 343, H-Cl in Cl (hydrogen chloride) 431; ΔH 641 - 774 = -133 kJ/mol